Distorted molecules: computed positions (Å), displacements from the relaxed shape (Å), forces (eV/Å, ±0.009) and work on the way back, half of force times distance (eV); atoms in the order of the SMILES, hydrogens last

**CS[SiH2]Cc1ccc(Cl)cc1**

atom x y z dx dy dz Fx Fy Fz work
C1 -1.195 -0.895 -1.984 0.000 0.000 0.000 0.007 -0.009 0.020 0.000
S2 -2.188 0.619 -1.759 0.000 0.000 0.000 -0.026 -0.035 -0.034 0.000
Si3 -2.466 0.576 0.341 0.000 0.000 0.000 0.264 0.458 0.110 0.000
C4 -0.994 1.362 1.274 0.004 0.087 -0.014 -0.144 -5.303 1.265 0.240
C5 0.279 0.613 0.866 0.000 0.000 0.000 -0.371 0.851 -0.097 0.000
C6 0.650 -0.627 1.389 0.000 0.000 0.000 -0.226 0.108 0.078 0.000
C7 1.787 -1.289 0.940 0.000 0.000 0.000 -0.007 0.016 -0.043 0.000
C8 2.564 -0.703 -0.051 0.000 0.000 0.000 -0.005 -0.008 0.013 0.000
Cl9 3.979 -1.522 -0.623 0.000 0.000 0.000 -0.001 0.002 0.004 0.000
C10 2.223 0.532 -0.585 0.000 0.000 0.000 0.008 0.029 -0.028 0.000
C11 1.085 1.181 -0.123 0.000 0.000 0.000 0.118 -0.087 -0.046 0.000
H12 -1.059 -1.015 -3.055 0.000 0.000 0.000 -0.005 -0.005 -0.011 0.000
H13 -0.224 -0.804 -1.506 0.000 0.000 0.000 -0.008 0.001 -0.010 0.000
H14 -1.730 -1.756 -1.591 0.000 0.000 0.000 0.012 0.010 -0.008 0.000
H15 -2.665 -0.830 0.756 0.000 0.000 0.000 0.096 0.046 0.066 0.000
H16 -3.669 1.380 0.628 0.000 0.000 0.000 -0.054 -0.038 -0.027 0.000
H17 -1.180 1.131 2.356 0.000 0.000 0.000 0.059 0.509 -0.748 0.000
H18 -0.953 2.350 1.105 0.000 0.000 0.000 0.275 3.474 -0.531 0.000
H19 0.040 -1.088 2.155 0.000 0.000 0.000 0.005 -0.007 0.022 0.000
H20 2.070 -2.247 1.349 0.000 0.000 0.000 -0.013 0.012 0.001 0.000
H21 2.842 0.976 -1.351 0.000 0.000 0.000 0.000 -0.007 0.000 0.000
H22 0.811 2.138 -0.547 0.000 0.000 0.000 0.016 -0.017 0.005 0.000

Sum of the work: 0.240 eV. Energy above the relaxed shape: 0.222 eV

**CC(C)(C)C(=O)/C=C\[C@H](O)c1cccs1**

atom x y z dx dy dz Fx Fy Fz work
C1 2.536 -0.574 0.409 -0.101 -0.036 -0.082 8.498 -0.253 6.032 0.672
C2 1.816 -0.068 -0.585 0.019 -0.078 0.070 -4.474 4.343 -6.822 0.451
C3 1.123 -1.184 -1.374 -0.052 -0.038 0.068 3.580 3.014 -5.636 0.342
C4 2.634 0.837 -1.578 -0.045 -0.020 0.003 0.376 -2.046 -0.548 -0.011
C5 0.776 0.953 -0.081 0.086 0.058 0.014 -1.617 -2.306 -5.372 0.174
O6 0.613 1.178 1.038 -0.045 -0.010 -0.051 0.015 1.475 6.206 0.166
C7 -0.293 1.437 -1.049 0.040 0.037 -0.001 -0.841 -0.162 1.104 0.020
C8 -1.606 1.663 -0.704 0.005 0.002 0.036 2.045 0.840 -3.235 0.052
C9 -2.220 1.512 0.620 0.048 0.016 0.005 -2.851 2.056 -0.845 0.054
O10 -1.812 2.401 1.596 -0.062 0.010 0.019 2.290 0.069 0.271 0.068
C11 -2.238 0.167 1.048 -0.024 0.104 -0.040 0.103 -6.765 1.229 0.378
C12 -2.246 -1.065 0.317 -0.078 0.027 -0.039 0.582 0.985 6.842 0.143
C13 -2.157 -2.281 1.123 0.034 -0.020 -0.044 -0.996 1.332 0.811 0.048
C14 -2.266 -1.985 2.454 -0.012 -0.022 -0.044 0.284 0.522 0.720 0.023
S15 -2.317 -0.266 2.780 -0.030 0.007 0.008 0.163 -0.333 -1.224 0.009
H16 3.414 -1.199 0.113 -0.010 -0.021 0.023 -0.887 0.104 -0.194 -0.001
H17 2.096 -1.036 1.218 0.070 0.086 0.041 -1.684 -1.357 1.325 0.090
H18 3.131 0.251 1.011 0.033 -0.016 -0.049 -1.102 -1.003 -1.161 -0.018
H19 0.619 -0.795 -2.350 0.041 -0.002 -0.067 0.320 -0.598 2.000 0.060
H20 1.964 -1.795 -1.828 -0.003 -0.012 0.007 -0.844 0.352 0.743 -0.002
H21 0.561 -1.744 -0.804 0.026 0.008 -0.005 -3.163 -2.869 2.715 0.059
H22 3.026 1.670 -1.102 -0.076 -0.039 -0.054 0.755 1.574 1.328 0.095
H23 2.114 1.242 -2.435 -0.016 0.012 0.011 -0.503 -0.395 -0.159 -0.001
H24 3.507 0.281 -1.947 0.005 0.037 0.002 -0.259 -0.050 -0.030 0.002
H25 -0.007 1.480 -2.063 0.010 -0.053 0.011 0.046 0.346 -1.030 0.015
H26 -2.227 2.055 -1.584 0.022 0.033 -0.047 0.672 -0.762 1.553 0.042
H27 -3.267 1.782 0.480 0.048 0.002 -0.031 -0.283 0.104 -0.165 0.004
H28 -0.847 2.173 1.579 -0.040 -0.003 -0.069 -0.566 0.787 0.803 0.018
H29 -2.211 -1.203 -0.634 -0.096 -0.098 0.089 0.208 -0.008 -6.088 0.281
H30 -2.174 -3.330 0.833 -0.020 -0.062 0.051 0.139 0.498 -0.530 0.030
H31 -2.267 -2.676 3.313 -0.002 -0.031 -0.018 -0.008 0.504 -0.644 0.002

Sum of the work: 3.264 eV. Energy above the relaxed shape: 3.118 eV

**O=C(C(=O)C(F)F)c1ccc(Cl)cc1**

atom x y z dx dy dz Fx Fy Fz work
O1 1.667 1.158 -1.206 0.000 0.000 0.000 -0.110 -0.047 -0.022 0.000
C2 1.018 0.759 -0.257 0.000 0.000 0.000 0.142 0.052 0.252 0.000
C3 1.608 1.076 1.118 0.000 0.000 0.000 0.020 0.038 0.012 0.000
O4 0.952 1.440 2.057 0.000 0.000 0.000 0.015 -0.011 -0.023 0.000
C5 3.140 1.000 1.168 0.000 0.000 0.000 -0.001 -0.001 0.023 0.000
F6 3.482 -0.280 0.865 0.000 0.000 0.000 -0.002 -0.001 -0.007 0.000
F7 3.563 1.270 2.410 0.000 0.000 0.000 0.005 0.000 -0.006 0.000
C8 -0.281 0.070 -0.383 0.000 0.000 0.000 1.352 0.673 0.538 0.000
C9 -0.841 -0.033 -1.660 0.000 0.000 0.000 6.984 3.636 2.231 0.000
C10 -1.908 -0.668 -1.552 0.134 0.025 0.293 -7.176 -1.672 -13.807 2.524
C11 -2.678 -1.259 -0.743 0.000 0.000 0.000 -2.371 -2.536 6.444 0.000
Cl12 -4.172 -2.091 -0.971 0.000 0.000 0.000 0.458 0.342 -0.385 0.000
C13 -2.134 -1.172 0.532 0.000 0.000 0.000 -0.547 -0.545 1.284 0.000
C14 -0.933 -0.500 0.711 0.000 0.000 0.000 0.116 0.025 0.125 0.000
H15 3.621 1.668 0.458 0.000 0.000 0.000 0.008 -0.002 0.006 0.000
H16 -0.320 0.410 -2.496 0.000 0.000 0.000 -0.418 -0.213 -0.170 0.000
H17 -2.489 -0.777 -2.824 0.000 0.000 0.000 1.453 0.243 3.329 0.000
H18 -2.648 -1.622 1.368 0.000 0.000 0.000 0.083 0.015 0.200 0.000
H19 -0.513 -0.422 1.701 0.000 0.000 0.000 -0.008 0.006 -0.021 0.000

Sum of the work: 2.524 eV. Energy above the relaxed shape: 2.942 eV

**CC(=O)CC[C@H](C#N)[N+](=O)[O-]**

atom x y z dx dy dz Fx Fy Fz work
C1 -2.191 1.757 -0.649 -0.044 0.047 0.005 4.667 -0.652 -11.991 0.148
C2 -0.702 1.070 -0.777 0.077 -0.048 0.053 -9.776 0.244 0.547 0.368
O3 0.139 1.764 -1.021 -0.068 -0.034 -0.007 8.516 6.033 -1.689 0.386
C4 -0.612 -0.306 -0.770 0.071 0.088 -0.008 -2.792 -6.021 2.446 0.374
C5 0.685 -0.927 -0.553 -0.058 -0.026 0.064 4.234 -1.491 -4.839 0.258
C6 1.434 -0.477 0.628 0.009 -0.073 -0.032 3.059 1.346 -1.418 0.013
C7 2.794 -1.009 0.890 0.043 -0.015 0.066 3.764 -1.091 -1.202 -0.049
N8 3.948 -1.343 0.877 0.136 0.100 -0.025 -4.227 1.147 0.295 0.234
N9 0.601 -0.832 1.672 0.046 -0.051 -0.163 -5.638 6.201 6.931 0.853
O10 -0.103 0.223 2.158 0.096 0.134 -0.083 2.105 -2.011 -2.448 -0.068
O11 0.410 -1.836 2.272 -0.201 0.092 0.035 1.426 -3.069 -1.037 0.303
H12 -2.924 1.135 -1.244 -0.043 -0.044 0.014 0.697 1.495 0.212 0.046
H13 -1.997 2.832 -0.734 0.136 0.068 0.174 -0.544 -0.352 -1.190 0.152
H14 -2.388 1.665 0.198 0.051 0.073 -0.193 -3.507 -1.843 13.417 1.451
H15 -1.047 -0.768 -1.645 0.062 0.018 0.044 -0.171 0.317 -0.548 0.015
H16 -1.313 -0.735 0.028 0.016 0.024 -0.011 0.542 0.782 -0.799 -0.018
H17 0.793 -1.956 -0.285 0.032 0.034 0.333 -1.474 -1.495 -1.359 0.275
H18 1.320 -0.772 -1.641 -0.032 -0.224 -0.194 -1.187 -0.371 3.349 0.264
H19 1.472 0.578 0.438 -0.011 -0.102 -0.232 0.307 0.831 1.321 0.197

Sum of the work: 5.202 eV. Energy above the relaxed shape: 4.931 eV

**C/C=C/C(C)=O**

atom x y z dx dy dz Fx Fy Fz work
C1 1.247 1.543 -1.341 0.104 0.040 0.071 -7.687 -2.732 -5.578 0.652
C2 0.305 0.536 -0.646 0.000 0.000 0.000 1.376 0.823 0.320 0.000
C3 0.584 0.121 0.594 0.000 0.000 0.000 -0.193 -0.200 0.109 0.000
C4 -0.237 -0.836 1.365 0.000 0.000 0.000 0.074 0.021 0.059 0.000
C5 -1.481 -1.416 0.738 0.000 0.000 0.000 0.004 0.032 -0.004 0.000
O6 0.099 -1.144 2.494 0.000 0.000 0.000 -0.033 -0.020 -0.011 0.000
H7 0.561 2.383 -1.689 0.000 0.000 0.000 1.142 -0.580 0.641 0.000
H8 2.002 1.827 -0.829 0.000 0.000 0.000 4.953 1.829 3.432 0.000
H9 1.502 1.054 -2.339 0.000 0.000 0.000 0.261 0.663 1.261 0.000
H10 -0.582 0.160 -1.143 0.000 0.000 0.000 0.148 0.210 -0.226 0.000
H11 1.464 0.480 1.116 0.000 0.000 0.000 -0.032 -0.017 0.004 0.000
H12 -1.942 -2.097 1.445 0.000 0.000 0.000 -0.009 -0.014 0.004 0.000
H13 -2.184 -0.623 0.483 0.000 0.000 0.000 -0.008 0.004 0.002 0.000
H14 -1.235 -1.948 -0.179 0.000 0.000 0.000 0.003 -0.019 -0.012 0.000

Sum of the work: 0.652 eV. Energy above the relaxed shape: 0.590 eV